# Computed isomers (gas phase, 298.15 K)

## C17H17N3O2 (±0.014 eV)

| isomer | enthalpy above the lowest of these (eV) |
| --- | --- |
| O=C(Nc1ccccc1)[C@@H]1CC[C@H]2Oc3cnncc3[C@H]2C1 | 0.000 |
| O=C(Nc1ccccc1)[C@@H]1CC[C@@H]2Oc3cnncc3[C@@H]2C1 | 0.014 |
| O=C(Nc1ccccc1)[C@@H]1CC[C@H]2Oc3cnncc3[C@@H]2C1 | 0.139 |
| O=C(Nc1ccccc1)[C@@H]1CC[C@@H]2Oc3cnncc3[C@H]2C1 | 0.170 |

## C10H18N2O2 (±0.01 eV)

| isomer | enthalpy above the lowest of these (eV) |
| --- | --- |
| CO[C@@H]1CC[C@@H]2NC[C@]3(OC)N[C@@H]3[C@@H]21 | 0.000 |
| CO[C@@H]1CC[C@@H]2NC[C@@]3(OC)N[C@H]3[C@H]21 | 0.147 |
| CO[C@@H]1CC[C@@H]2NC[C@]3(OC)N[C@@H]3[C@H]21 | 0.158 |

## C9H9FN2O2 (±0.01 eV)

| isomer | enthalpy above the lowest of these (eV) |
| --- | --- |
| O=C(CCF)O/N=C/c1ccncc1 | 0.000 |
| O=C(CCF)O/N=C\c1ccncc1 | 0.125 |

## C17H19N (±0.012 eV)

| isomer | enthalpy above the lowest of these (eV) |
| --- | --- |
| CN(C)c1cccc(/C=C/Cc2ccccc2)c1 | 0.000 |
| CN(C)c1cccc(/C=C\Cc2ccccc2)c1 | 0.014 |

## C6H11NO4 (±0.02 eV)

| isomer | enthalpy above the lowest of these (eV) |
| --- | --- |
| CC(=O)OCNCOC(C)=O | 0.000 |
| COC(=O)CNCC(=O)OC | 0.671 |
| COCN(C=O)COC(C)=O | 0.718 |

## C6H15N2OPS (±0.02 eV)

| isomer | enthalpy above the lowest of these (eV) |
| --- | --- |
| CSCNC(=O)[C@@H](N)P(C)C | 0.000 |
| CS[C@@H](N)C(=O)NCP(C)C | 0.064 |

## C5H6BNO4 (±0.02 eV)

| isomer | enthalpy above the lowest of these (eV) |
| --- | --- |
| NC(=O)c1ccc(B(O)O)o1 | 0.000 |
| N#CCC(=O)/C=C(\O)B(O)O | 0.641 |
| N#CCOC(=O)/C=C\B(O)O | 0.919 |
| N#CC(=O)/C=C/[C@@H](O)B(O)O | 1.575 |
| C#C/C=N/OC(=O)CB(O)O | 3.340 |

## C13H11NO (±0.03 eV)

| isomer | enthalpy above the lowest of these (eV) |
| --- | --- |
| N#Cc1ccc([C@@H]2CC=CC(=O)C2)cc1 | 0.000 |
| N#C[C@@H](Cc1ccco1)c1ccccc1 | 0.352 |
| C=C/C=C(\C)C(=O)c1ccc(C#N)cc1 | 0.691 |
| C=C/C=C(\C#N)C(=O)Cc1ccccc1 | 0.730 |
| C=C/C=C(\Cc1ccccc1)C(=O)C#N | 1.034 |
| CC#CC[C@@H](C=O)c1ccc(C#N)cc1 | 1.564 |
| C#CCC[C@@H](C=O)c1ccc(C#N)cc1 | 1.687 |
| C#CC[C@@H](C=O)Cc1ccc(C#N)cc1 | 1.689 |